# Electron affinities of radicals (calculated, gas phase, 298.15 K, machine-learned potential, ±0.02 eV)

radical: anion | electron affinity (eV)
- C=Cc1nc([NH])c[nH]1: C=Cc1nc([NH-])c[nH]1 | 1.160
- [CH2]C(=O)Nc1c[nH]c(C=C)n1: C=Cc1nc(NC([CH2-])=O)c[nH]1 | 1.732
- [CH2]C(=O)Nc1c[nH]c(Br)n1: [CH2-]C(=O)Nc1c[nH]c(Br)n1 | 1.827
- C=CC1=NC(N(C)C)=C[N]1: C=Cc1nc(N(C)C)c[n-]1 | 1.944
- C=CC1=NC(N)=C[N]1: C=Cc1nc(N)c[n-]1 | 1.973
- [CH2]C(=O)Oc1c[nH]c(C=C)n1: C=Cc1nc(OC([CH2-])=O)c[nH]1 | 2.054
- [CH2]S(=O)(=O)c1c[nH]c(C=C)n1: C=Cc1nc(S([CH2-])(=O)=O)c[nH]1 | 2.205
- C=Cc1nc([N]C(C)=O)c[nH]1: C=Cc1nc([N-]C(C)=O)c[nH]1 | 2.465
- C=CC1=NC=C[N]1: C=Cc1ncc[n-]1 | 2.503
- C=CC1=NC(NC(C)=O)=C[N]1: C=Cc1nc(NC(C)=O)c[n-]1 | 2.532
- CC(=O)[N]c1c[nH]c(Br)n1: CC(=O)[N-]c1c[nH]c(Br)n1 | 2.623
- C=CC1=NC(OC(C)=O)=C[N]1: C=Cc1nc(OC(C)=O)c[n-]1 | 2.742
- CC(=O)NC1=C[N]C(Br)=N1: CC(=O)Nc1c[n-]c(Br)n1 | 2.895
- C=CC1=NC(S(C)(=O)=O)=C[N]1: C=Cc1nc(S(C)(=O)=O)c[n-]1 | 3.415